## Proton affinities, calculated (isolated molecules, 298.15 K, ±0.7 kcal/mol)

### O=C(OCNO)c1cccc(CC(=O)c2ncn[nH]2)c1

ion formed: atom, proton affinity (kcal/mol)
O=C(OCNO)c1cccc(CC(=O)c2[nH]nc[nH+]2)c1: N, 216.8
O=C(OCNO)c1cccc(CC(=O)c2nc[nH+][nH]2)c1: N, 210.4
O=C(OC[NH2+]O)c1cccc(CC(=O)c2ncn[nH]2)c1: N, 210.0
O=C(Cc1cccc(C(=[OH+])OCNO)c1)c1ncn[nH]1: O, 206.6
O=C(OCNO)c1cccc(CC(=[OH+])c2ncn[nH]2)c1: O, 196.7

### O=C(OCO)C1CCNCC1N(C(=O)CC(F)F)C(F)(F)F

O=C(OCO)C1CC[NH2+]CC1N(C(=O)CC(F)F)C(F)(F)F: N, 229.6